# Electron affinities of radicals, calculated (gas phase, 298.15 K, ±0.02 eV)

| radical | anion | electron affinity (eV) |
| --- | --- | --- |
| CC([CH]S(C)(=O)=O)CN(C)C | CC([CH-]S(C)(=O)=O)CN(C)C | 1.964 |
| [CH2]S(=O)(=O)CC(C)CN(C)C | [CH2-]S(=O)(=O)CC(C)CN(C)C | 2.183 |
| COc1nc([N]C(C)=O)cs1 | COc1nc([N-]C(C)=O)cs1 | 2.608 |
| [CH2]C(=O)Nc1csc(OC)n1 | [CH2-]C(=O)Nc1csc(OC)n1 | 1.892 |
| [O]CCCOc1ccccc1 | [O-]CCCOc1ccccc1 | 2.258 |